# Calculated bond dissociation enthalpy by substituent (isolated molecules, 298.15 K, machine-learned potential, ±0.5 kcal/mol)

substituent: molecule; product; bond dissociation enthalpy (kcal/mol)
tert-butyl: CSCC(N)CC(C)(C)C; CSC[CH]CC(C)(C)C + [NH2]; 83.5
trifluoromethyl: CSCC(N)CC(F)(F)F; CSC[CH]CC(F)(F)F + [NH2]; 85.0
dimethylamino: CSCC(N)CN(C)C; CSC[CH]CN(C)C + [NH2]; 85.1
methylsulfonyl: CSCC(N)CS(C)(=O)=O; CSC[CH]CS(C)(=O)=O + [NH2]; 85.2
ethyl: CCCC(N)CSC; CCC[CH]CSC + [NH2]; 85.4
chloro: CSCC(N)CCl; CSC[CH]CCl + [NH2]; 85.8
phenyl: CSCC(N)Cc1ccccc1; CSC[CH]Cc1ccccc1 + [NH2]; 85.9
cyano: CSCC(N)CC#N; CSC[CH]CC#N + [NH2]; 87.4